**Computed deprotonation enthalpies (gas phase, 298.15 K, ±3 kJ/mol)**

OC(C1CCCC1)C1CCSc2ccccc21:

ion formed: atom; deprotonation enthalpy (kJ/mol)
[O-]C(C1CCCC1)C1CCSc2ccccc21: O; 1508

OC(C1CCCCC1)C1CCCNC1:

[O-]C(C1CCCCC1)C1CCCNC1: O; 1542